Calculated conformers (isolated molecules, atoms numbered as in the SMILES, hydrogens last, from a machine-learned potential, ±0.1 kcal/mol)

**CS[C@H]1CCC[C@]2([C@@H](OB(O)O)C(F)(F)F)CCC[C@H]12**

| conformer | shape | ΔE (kcal/mol) |
| --- | --- | --- |
| 1 | C1-S2-C3-C4 163°; C6-C7-C8-O9 -176°; C7-C8-O9-B10 -127°; C8-O9-B10-O11 8°; O9-B10-O11-H32 -178° | 0.00 |
| 2 | C1-S2-C3-C4 -58°; C6-C7-C8-O9 -59°; C7-C8-O9-B10 -134°; C8-O9-B10-O11 162°; O9-B10-O11-H32 176°; S2 on C3 equatorial; C8 on C7 equatorial; C17 on C7 axial; C19 on C20 equatorial | 1.64 |
| 3 | C1-S2-C3-C4 -54°; C6-C7-C8-O9 -172°; C7-C8-O9-B10 -126°; C8-O9-B10-O11 5°; O9-B10-O11-H32 -178° | 2.54 |
| 4 | C1-S2-C3-C4 -59°; C6-C7-C8-O9 61°; C7-C8-O9-B10 -123°; C8-O9-B10-O11 3°; O9-B10-O11-H32 -179°; S2 on C3 equatorial; C8 on C7 equatorial; C17 on C7 axial; C19 on C20 equatorial | 4.06 |

**CS[C@H]1CCC[C@]2([C@@H](OB(O)O)C(F)(F)F)CCC[C@@H]12**

| conformer | shape | ΔE (kcal/mol) |
| --- | --- | --- |
| 1 | C1-S2-C3-C4 76°; C6-C7-C8-O9 -169°; C7-C8-O9-B10 -146°; C8-O9-B10-O11 -179°; O9-B10-O11-H32 1°; S2 on C3 axial; C8 on C7 axial; C17 on C7 equatorial; C19 on C20 equatorial | 0.00 |
| 2 | C1-S2-C3-C4 160°; C6-C7-C8-O9 -164°; C7-C8-O9-B10 -143°; C8-O9-B10-O11 -176°; O9-B10-O11-H32 4°; S2 on C3 axial; C8 on C7 axial; C17 on C7 equatorial; C19 on C20 equatorial | 1.17 |
| 3 | C1-S2-C3-C4 91°; C6-C7-C8-O9 -160°; C7-C8-O9-B10 -132°; C8-O9-B10-O11 -160°; O9-B10-O11-H32 7°; S2 on C3 axial; C8 on C7 axial; C17 on C7 equatorial; C19 on C20 equatorial | 1.66 |